Calculated effects of one substituent (isolated molecules, 298.15 K, from a machine-learned potential, ±2 kJ/mol):

Bond dissociation enthalpy

| substituent | molecule | product | bond dissociation enthalpy (kJ/mol) |
| --- | --- | --- | --- |
| methylthio | CSCCCCCC(C)=O | CSCCC[CH]CC(C)=O + [H] | 411.1 |
| carbamoyl | CC(=O)CCCCCC(N)=O | CC(=O)C[CH]CCCC(N)=O + [H] | 412.0 |
| methylsulfonyl | CC(=O)CCCCCS(C)(=O)=O | CC(=O)C[CH]CCCS(C)(=O)=O + [H] | 412.1 |
| amino | CC(=O)CCCCCN | CC(=O)C[CH]CCCN + [H] | 412.6 |
| trifluoromethyl | CC(=O)CCCCCC(F)(F)F | CC(=O)C[CH]CCCC(F)(F)F + [H] | 412.7 |
| formyl | CC(=O)CCCCCC=O | CC(=O)C[CH]CCCC=O + [H] | 413.5 |
| ethynyl | C#CCCCCCC(C)=O | C#CCCC[CH]CC(C)=O + [H] | 415.7 |
| fluoro | CC(=O)CCCCCF | CC(=O)C[CH]CCCF + [H] | 416.9 |

Deprotonation enthalpy

| substituent | molecule | product | deprotonation enthalpy (kJ/mol) |
| --- | --- | --- | --- |
| carboxy | CN(C)CC(=O)CC(=O)O | CN(C)CC(=O)[CH-]C(=O)O | 1383.1 |
| methylsulfonyl | CN(C)CC(=O)CS(C)(=O)=O | CN(C)CC(=O)[CH-]S(C)(=O)=O | 1417.9 |
| acetyl | CC(=O)CC(=O)CN(C)C | CC(=O)[CH-]C(=O)CN(C)C | 1428.2 |
| methoxycarbonyl | COC(=O)CC(=O)CN(C)C | COC(=O)[CH-]C(=O)CN(C)C | 1437.8 |
| chloro | CN(C)CC(=O)CCl | CN(C)CC(=O)[CH-]Cl | 1481.9 |
| acetoxy | CC(=O)OCC(=O)CN(C)C | CC(=O)O[CH-]C(=O)CN(C)C | 1492.9 |
| methoxy | COCC(=O)CN(C)C | CO[CH-]C(=O)CN(C)C | 1511.5 |
| ethyl | CCCC(=O)CN(C)C | CC[CH-]C(=O)CN(C)C | 1521.5 |

| substituent | molecule | product | deprotonation enthalpy (kJ/mol) |
| --- | --- | --- | --- |
| 4-nitrophenyl | N#CCC(N)(O)c1ccc([N+](=O)[O-])cc1 | N#CCC([NH-])(O)c1ccc([N+](=O)[O-])cc1 | 1493.0 |
| acetamido | CC(=O)NC(N)(O)CC#N | CC(=O)NC([NH-])(O)CC#N | 1529.0 |
| 2-oxopropyl | CC(=O)CC(N)(O)CC#N | CC(=O)CC([NH-])(O)CC#N | 1532.6 |
| isopropenyl | C=C(C)C(N)(O)CC#N | C=C(C)C([NH-])(O)CC#N | 1542.4 |
| H | N#CCC(N)O | N#CCC([NH-])O | 1550.5 |
| methyl | CC(N)(O)CC#N | CC([NH-])(O)CC#N | 1552.7 |